Relaxed molecules: calculated positions (Å); atoms in the order of the SMILES, hydrogens last

| atom | x (Å) | y (Å) | z (Å) |
| --- | --- | --- | --- |
| C1 | -2.757 | -0.385 | -1.271 |
| C2 | -2.181 | -0.070 | -0.113 |
| C3 | -1.015 | 0.858 | 0.027 |
| C4 | 0.200 | 0.139 | 0.592 |
| C5 | 1.334 | 1.066 | 1.011 |
| O6 | 1.248 | 2.180 | 1.456 |
| N7 | 2.513 | 0.356 | 0.843 |
| C8 | 2.355 | -0.870 | 0.222 |
| O9 | 3.206 | -1.706 | 0.078 |
| C10 | 0.906 | -0.923 | -0.249 |
| Br11 | 0.969 | -0.495 | -2.148 |
| H12 | -3.598 | -1.061 | -1.314 |
| H13 | -2.401 | 0.031 | -2.204 |
| H14 | -2.559 | -0.510 | 0.805 |
| H15 | -1.253 | 1.672 | 0.714 |
| H16 | -0.768 | 1.305 | -0.935 |
| H17 | -0.098 | -0.364 | 1.520 |
| H18 | 3.408 | 0.698 | 1.152 |
| H19 | 0.490 | -1.921 | -0.183 |

Bonds of each atom but hydrogen, with their lengths:
C1: C2 1.331, H12 1.080, H13 1.082
C2: C1 1.331, C3 1.497, H14 1.086
C3: C2 1.497, C4 1.521, H15 1.091, H16 1.089
C4: C3 1.521, C5 1.523, C10 1.528, H17 1.097
C5: C4 1.523, O6 1.203, N7 1.386
O6: C5 1.203
N7: C5 1.386, C8 1.383, H18 1.007
C8: N7 1.383, O9 1.202, C10 1.525
O9: C8 1.202
C10: C4 1.528, C8 1.525, Br11 1.948, H19 1.083
Br11: C10 1.948

Double bonds: C1=C2, C5=O6, C8=O9

SMILES: C=CC[C@@H]1C(=O)NC(=O)[C@@H]1Br


| atom | x (Å) | y (Å) | z (Å) |
| --- | --- | --- | --- |
| O1 | 2.677 | 0.809 | -0.614 |
| C2 | 1.571 | 1.145 | -0.952 |
| O3 | 1.316 | 2.321 | -1.551 |
| C4 | 0.313 | 0.335 | -0.741 |
| N5 | 0.675 | -0.965 | -0.194 |
| C6 | 0.099 | -2.058 | -0.866 |
| C7 | 0.832 | -3.296 | -1.067 |
| O8 | 0.593 | -2.416 | -2.177 |
| C9 | -0.635 | 1.114 | 0.171 |
| C10 | -1.859 | 0.389 | 0.769 |
| C11 | -1.638 | 1.200 | 2.065 |
| C12 | -0.179 | 1.432 | 1.611 |
| H13 | 2.164 | 2.776 | -1.632 |
| H14 | -0.154 | 0.224 | -1.726 |
| H15 | 1.683 | -1.044 | -0.142 |
| H16 | -0.983 | -2.089 | -0.813 |
| H17 | 1.865 | -3.345 | -0.740 |
| H18 | 0.307 | -4.241 | -1.105 |
| H19 | -0.946 | 2.027 | -0.338 |
| H20 | -1.631 | -0.662 | 0.938 |
| H21 | -2.811 | 0.484 | 0.251 |
| H22 | -1.797 | 0.690 | 3.012 |
| H23 | -2.209 | 2.126 | 2.056 |
| H24 | 0.475 | 0.644 | 1.981 |
| H25 | 0.272 | 2.404 | 1.799 |

Bonds of each atom but hydrogen, with their lengths:
O1: C2 1.204
C2: O1 1.204, O3 1.344, C4 1.511
O3: C2 1.344, H13 0.966
C4: C2 1.511, N5 1.456, C9 1.529, H14 1.096
N5: C4 1.456, C6 1.406, H15 1.012
C6: N5 1.406, C7 1.453, O8 1.446, H16 1.084
C7: C6 1.453, O8 1.437, H17 1.085, H18 1.082
O8: C6 1.446, C7 1.437
C9: C4 1.529, C10 1.543, C12 1.544, H19 1.091
C10: C9 1.543, C11 1.545, H20 1.089, H21 1.088
C11: C10 1.545, C12 1.546, H22 1.087, H23 1.088
C12: C9 1.544, C11 1.546, H24 1.089, H25 1.088

Double bond: O1=C2

SMILES: O=C(O)[C@@H](N[C@@H]1CO1)C1CCC1


| atom | x (Å) | y (Å) | z (Å) |
| --- | --- | --- | --- |
| C1 | 0.234 | 1.740 | 2.242 |
| S2 | 1.041 | 2.263 | 0.718 |
| C3 | 1.086 | 0.686 | -0.182 |
| N4 | 1.823 | -0.309 | 0.570 |
| C5 | -0.312 | 0.160 | -0.475 |
| S6 | -0.262 | -1.058 | -1.813 |
| C7 | -1.974 | -1.572 | -1.664 |
| O8 | 0.568 | -2.200 | -1.344 |
| H9 | -0.836 | 1.604 | 2.104 |
| H10 | 0.694 | 0.820 | 2.592 |
| H11 | 0.398 | 2.531 | 2.970 |
| H12 | 1.557 | 0.976 | -1.131 |
| H13 | 1.775 | -1.205 | 0.093 |
| H14 | 2.792 | -0.033 | 0.658 |
| H15 | -0.967 | 0.964 | -0.815 |
| H16 | -0.727 | -0.327 | 0.410 |
| H17 | -2.133 | -1.965 | -0.661 |
| H18 | -2.134 | -2.351 | -2.404 |
| H19 | -2.626 | -0.724 | -1.866 |

Bonds of each atom but hydrogen, with their lengths:
C1: S2 1.802, H9 1.087, H10 1.087, H11 1.087
S2: C1 1.802, C3 1.816
C3: S2 1.816, N4 1.449, C5 1.522, H12 1.098
N4: C3 1.449, H13 1.016, H14 1.011
C5: C3 1.522, S6 1.810, H15 1.091, H16 1.092
S6: C5 1.810, C7 1.794, O8 1.488
C7: S6 1.794, H17 1.089, H18 1.086, H19 1.089
O8: S6 1.488

Double bond: S6=O8

SMILES: CS[C@@H](N)C[S@](C)=O


| atom | x (Å) | y (Å) | z (Å) |
| --- | --- | --- | --- |
| C1 | 2.250 | 1.410 | 4.277 |
| C2 | 1.331 | 1.742 | 3.131 |
| O3 | 0.137 | 1.886 | 3.292 |
| C4 | 1.971 | 1.873 | 1.768 |
| C5 | 0.955 | 2.043 | 0.654 |
| N6 | 0.118 | 0.874 | 0.497 |
| C7 | 0.584 | -0.235 | -0.105 |
| O8 | 1.706 | -0.332 | -0.581 |
| C9 | -0.414 | -1.392 | -0.205 |
| N10 | -1.448 | -1.283 | 0.820 |
| C11 | -1.018 | -1.369 | -1.592 |
| C12 | -0.322 | -1.953 | -2.649 |
| C13 | -0.825 | -1.913 | -3.942 |
| C14 | -2.036 | -1.281 | -4.158 |
| F15 | -2.534 | -1.240 | -5.406 |
| C16 | -2.752 | -0.688 | -3.136 |
| C17 | -2.231 | -0.733 | -1.847 |
| H18 | 3.137 | 2.043 | 4.255 |
| H19 | 2.589 | 0.379 | 4.170 |
| H20 | 1.727 | 1.524 | 5.221 |
| H21 | 2.654 | 2.727 | 1.799 |
| H22 | 2.591 | 0.994 | 1.575 |
| H23 | 0.307 | 2.891 | 0.864 |
| H24 | 1.475 | 2.218 | -0.286 |
| H25 | -0.780 | 0.820 | 0.950 |
| H26 | 0.196 | -2.296 | -0.119 |
| H27 | -1.062 | -1.496 | 1.730 |
| H28 | -2.182 | -1.956 | 0.641 |
| H29 | 0.630 | -2.429 | -2.457 |
| H30 | -0.296 | -2.359 | -4.771 |
| H31 | -3.691 | -0.201 | -3.350 |
| H32 | -2.770 | -0.263 | -1.036 |

Bonds of each atom but hydrogen, with their lengths:
C1: C2 1.506, H18 1.090, H19 1.091, H20 1.085
C2: C1 1.506, O3 1.213, C4 1.511
O3: C2 1.213
C4: C2 1.511, C5 1.517, H21 1.094, H22 1.093
C5: C4 1.517, N6 1.446, H23 1.088, H24 1.088
N6: C5 1.446, C7 1.345, H25 1.007
C7: N6 1.345, O8 1.223, C9 1.531
O8: C7 1.223
C9: C7 1.531, N10 1.460, C11 1.513, H26 1.094
N10: C9 1.460, H27 1.011, H28 1.012
C11: C9 1.513, C12 1.394, C17 1.393
C12: C11 1.394, C13 1.388, H29 1.082
C13: C12 1.388, C14 1.383, H30 1.080
C14: C13 1.383, F15 1.344, C16 1.382
F15: C14 1.344
C16: C14 1.382, C17 1.391, H31 1.079
C17: C11 1.393, C16 1.391, H32 1.081

Double bonds: C2=O3, C7=O8
Aromatic bonds: C11:C12, C11:C17, C12:C13, C13:C14, C14:C16, C16:C17

SMILES: CC(=O)CCNC(=O)[C@@H](N)c1ccc(F)cc1


| atom | x (Å) | y (Å) | z (Å) |
| --- | --- | --- | --- |
| C1 | 3.459 | 0.517 | -3.076 |
| C2 | 2.754 | 0.416 | -2.103 |
| C3 | 1.873 | 0.311 | -0.938 |
| C4 | 0.546 | 0.974 | -1.182 |
| C5 | -0.641 | 0.368 | -1.100 |
| C6 | -0.837 | -1.068 | -0.783 |
| C7 | -2.236 | -1.572 | -0.504 |
| C8 | -1.262 | -1.447 | 0.609 |
| O9 | -1.510 | -0.390 | 1.509 |
| C10 | -0.403 | 0.086 | 2.124 |
| C11 | -0.727 | 1.287 | 2.958 |
| O12 | 0.689 | -0.401 | 1.991 |
| H13 | 4.085 | 0.598 | -3.929 |
| H14 | 1.738 | -0.733 | -0.667 |
| H15 | 2.358 | 0.784 | -0.081 |
| H16 | 0.580 | 2.025 | -1.442 |
| H17 | -1.532 | 0.962 | -1.265 |
| H18 | -0.155 | -1.760 | -1.255 |
| H19 | -2.509 | -2.563 | -0.832 |
| H20 | -3.025 | -0.834 | -0.535 |
| H21 | -0.830 | -2.322 | 1.069 |
| H22 | -1.688 | 1.167 | 3.451 |
| H23 | 0.063 | 1.448 | 3.682 |
| H24 | -0.792 | 2.152 | 2.299 |

Bonds of each atom but hydrogen, with their lengths:
C1: C2 1.206, H13 1.061
C2: C1 1.206, C3 1.464
C3: C2 1.464, C4 1.503, H14 1.087, H15 1.092
C4: C3 1.503, C5 1.335, H16 1.083
C5: C4 1.335, C6 1.484, H17 1.083
C6: C5 1.484, C7 1.513, C8 1.504, H18 1.080
C7: C6 1.513, C8 1.484, H19 1.079, H20 1.081
C8: C6 1.504, C7 1.484, O9 1.410, H21 1.079
O9: C8 1.410, C10 1.353
C10: O9 1.353, C11 1.498, O12 1.203
C11: C10 1.498, H22 1.087, H23 1.084, H24 1.089
O12: C10 1.203

Double bonds: C4=C5, C10=O12
Triple bond: C1#C2

SMILES: C#CC/C=C\[C@@H]1C[C@@H]1OC(C)=O


| atom | x (Å) | y (Å) | z (Å) |
| --- | --- | --- | --- |
| C1 | 1.180 | 2.431 | 4.213 |
| S2 | 1.999 | 2.500 | 2.648 |
| O3 | 1.388 | 3.548 | 1.883 |
| O4 | 3.410 | 2.512 | 2.901 |
| C5 | 1.600 | 0.966 | 1.912 |
| C6 | 0.794 | 0.914 | 0.844 |
| C7 | 0.455 | -0.306 | 0.143 |
| C8 | -0.359 | -0.319 | -0.922 |
| C9 | -0.756 | -1.530 | -1.677 |
| C10 | -2.267 | -1.798 | -1.907 |
| C11 | -1.917 | -2.321 | -3.316 |
| C12 | -0.595 | -1.530 | -3.219 |
| H13 | 0.109 | 2.373 | 4.048 |
| H14 | 1.442 | 3.353 | 4.728 |
| H15 | 1.546 | 1.572 | 4.768 |
| H16 | 2.089 | 0.102 | 2.344 |
| H17 | 0.376 | 1.846 | 0.478 |
| H18 | 0.881 | -1.235 | 0.509 |
| H19 | -0.772 | 0.624 | -1.273 |
| H20 | -0.282 | -2.416 | -1.252 |
| H21 | -2.814 | -0.855 | -1.963 |
| H22 | -2.772 | -2.464 | -1.211 |
| H23 | -1.737 | -3.395 | -3.304 |
| H24 | -2.595 | -2.082 | -4.131 |
| H25 | 0.310 | -1.970 | -3.631 |
| H26 | -0.714 | -0.520 | -3.613 |

Bonds of each atom but hydrogen, with their lengths:
C1: S2 1.768, H13 1.085, H14 1.088, H15 1.086
S2: C1 1.768, O3 1.434, O4 1.434, C5 1.748
O3: S2 1.434
O4: S2 1.434
C5: S2 1.748, C6 1.339, H16 1.083
C6: C5 1.339, C7 1.447, H17 1.085
C7: C6 1.447, C8 1.341, H18 1.086
C8: C7 1.341, C9 1.481, H19 1.088
C9: C8 1.481, C10 1.552, C12 1.550, H20 1.091
C10: C9 1.552, C11 1.543, H21 1.092, H22 1.088
C11: C10 1.543, C12 1.544, H23 1.089, H24 1.087
C12: C9 1.550, C11 1.544, H25 1.087, H26 1.091

Double bonds: S2=O3, S2=O4, C5=C6, C7=C8

SMILES: CS(=O)(=O)/C=C/C=C/C1CCC1


| atom | x (Å) | y (Å) | z (Å) |
| --- | --- | --- | --- |
| C1 | -4.140 | 3.517 | 1.558 |
| C2 | -3.197 | 2.450 | 1.233 |
| C3 | -2.421 | 1.565 | 0.965 |
| C4 | -1.450 | 0.525 | 0.621 |
| C5 | -1.188 | 0.491 | -0.889 |
| C6 | -0.176 | -0.588 | -1.250 |
| C7 | 1.141 | -0.395 | -0.493 |
| C8 | 2.140 | -1.438 | -0.848 |
| C9 | 3.374 | -1.397 | -1.412 |
| C10 | 3.835 | -2.753 | -1.490 |
| C11 | 2.844 | -3.511 | -0.967 |
| O12 | 1.801 | -2.731 | -0.569 |
| C13 | 0.880 | -0.354 | 1.017 |
| C14 | -0.134 | 0.723 | 1.379 |
| H15 | -3.643 | 4.317 | 2.103 |
| H16 | -4.954 | 3.142 | 2.175 |
| H17 | -4.569 | 3.942 | 0.652 |
| H18 | -1.865 | -0.446 | 0.912 |
| H19 | -2.127 | 0.327 | -1.420 |
| H20 | -0.815 | 1.472 | -1.196 |
| H21 | -0.580 | -1.572 | -0.999 |
| H22 | 0.014 | -0.585 | -2.324 |
| H23 | 1.575 | 0.565 | -0.793 |
| H24 | 3.891 | -0.509 | -1.731 |
| H25 | 4.770 | -3.109 | -1.881 |
| H26 | 2.724 | -4.567 | -0.811 |
| H27 | 1.819 | -0.185 | 1.547 |
| H28 | 0.508 | -1.333 | 1.332 |
| H29 | 0.265 | 1.709 | 1.125 |
| H30 | -0.324 | 0.723 | 2.452 |

Bonds of each atom but hydrogen, with their lengths:
C1: C2 1.461, H15 1.088, H16 1.088, H17 1.089
C2: C1 1.461, C3 1.207
C3: C2 1.207, C4 1.464
C4: C3 1.464, C5 1.533, C14 1.532, H18 1.095
C5: C4 1.533, C6 1.523, H19 1.091, H20 1.093
C6: C5 1.523, C7 1.531, H21 1.093, H22 1.091
C7: C6 1.531, C8 1.487, C13 1.533, H23 1.095
C8: C7 1.487, C9 1.357, O12 1.366
C9: C8 1.357, C10 1.434, H24 1.076
C10: C9 1.434, C11 1.353, H25 1.074
C11: C10 1.353, O12 1.362, H26 1.074
O12: C8 1.366, C11 1.362
C13: C7 1.533, C14 1.523, H27 1.091, H28 1.094
C14: C4 1.532, C13 1.523, H29 1.094, H30 1.090

Triple bond: C2#C3
Aromatic bonds: C8:C9, C8:O12, C9:C10, C10:C11, C11:O12

SMILES: CC#C[C@H]1CC[C@H](c2ccco2)CC1


| atom | x (Å) | y (Å) | z (Å) |
| --- | --- | --- | --- |
| C1 | -0.314 | 3.995 | 1.899 |
| S2 | 0.083 | 3.144 | 0.369 |
| O3 | 0.994 | 2.031 | 0.730 |
| C4 | -1.567 | 2.405 | 0.144 |
| C5 | -1.531 | 1.503 | -1.048 |
| C6 | -1.471 | 0.200 | -0.940 |
| C7 | -1.391 | -1.104 | -0.819 |
| C8 | -0.133 | -1.846 | -0.653 |
| C9 | 1.065 | -1.197 | -0.334 |
| C10 | 2.237 | -1.923 | -0.187 |
| C11 | 2.213 | -3.303 | -0.357 |
| Cl12 | 3.679 | -4.209 | -0.173 |
| C13 | 1.036 | -3.969 | -0.662 |
| C14 | -0.134 | -3.233 | -0.806 |
| H15 | -0.622 | 3.258 | 2.637 |
| H16 | 0.593 | 4.498 | 2.227 |
| H17 | -1.100 | 4.727 | 1.718 |
| H18 | -2.273 | 3.229 | 0.017 |
| H19 | -1.787 | 1.852 | 1.057 |
| H20 | -1.488 | 1.962 | -2.030 |
| H21 | -2.308 | -1.684 | -0.849 |
| H22 | 1.076 | -0.125 | -0.179 |
| H23 | 3.163 | -1.429 | 0.064 |
| H24 | 1.037 | -5.042 | -0.783 |
| H25 | -1.058 | -3.743 | -1.043 |

Bonds of each atom but hydrogen, with their lengths:
C1: S2 1.795, H15 1.088, H16 1.088, H17 1.089
S2: C1 1.795, O3 1.483, C4 1.822
O3: S2 1.483
C4: S2 1.822, C5 1.495, H18 1.092, H19 1.090
C5: C4 1.495, C6 1.309, H20 1.085
C6: C5 1.309, C7 1.312
C7: C6 1.312, C8 1.470, H21 1.085
C8: C7 1.470, C9 1.399, C14 1.395
C9: C8 1.399, C10 1.386, H22 1.083
C10: C9 1.386, C11 1.391, H23 1.079
C11: C10 1.391, Cl12 1.733, C13 1.386
Cl12: C11 1.733
C13: C11 1.386, C14 1.390, H24 1.080
C14: C8 1.395, C13 1.390, H25 1.082

Double bonds: S2=O3, C5=C6, C6=C7
Aromatic bonds: C8:C9, C8:C14, C9:C10, C10:C11, C11:C13, C13:C14

SMILES: C[S@@](=O)CC=C=Cc1ccc(Cl)cc1